Conformers of S[C@H](Br)CCCCl (calculated, isolated molecules, atoms numbered as in the SMILES, hydrogens last, ±0.1 kcal/mol)

| conformer | shape | energy above the lowest (kcal/mol) |
| --- | --- | --- |
| 1 | H8-S1-C2-Br3 -64°; S1-C2-C4-C5 179°; C2-C4-C5-C6 51°; C4-C5-C6-Cl7 57° | 0.00 |
| 2 | H8-S1-C2-Br3 -58°; S1-C2-C4-C5 -173°; C2-C4-C5-C6 -179°; C4-C5-C6-Cl7 -64° | 0.45 |
| 3 | H8-S1-C2-Br3 -60°; S1-C2-C4-C5 -58°; C2-C4-C5-C6 -52°; C4-C5-C6-Cl7 -57° | 0.53 |
| 4 | H8-S1-C2-Br3 71°; S1-C2-C4-C5 -63°; C2-C4-C5-C6 -175°; C4-C5-C6-Cl7 -65° | 0.91 |
| 5 | H8-S1-C2-Br3 65°; S1-C2-C4-C5 61°; C2-C4-C5-C6 171°; C4-C5-C6-Cl7 63° | 1.00 |